Vibrations, calculated (gas phase, harmonic):

CCC(=C=O)CCO, C6H10O2

Frequencies (harmonic, cm-1): 46, 60, 106, 145, 183, 240, 287, 330, 367, 414, 499, 540, 670, 709, 796, 867, 940, 986, 1058, 1091, 1099, 1110, 1191, 1218, 1238, 1292, 1350, 1363, 1375, 1416, 1427, 1435, 1475, 1507, 1510, 1514, 1523, 2170, 3009, 3020, 3029, 3041, 3051, 3094, 3106, 3114, 3128, 3798
Zero-point energy: 400 kJ/mol
Entropy at 298.15 K (vibrations below 60 cm^-1 counted as 60): 400.8 J/(mol K)
Rotational constants (GHz): 2.588, 1.391, 1.095

c1cnnc(SCc2ccnnc2)c1, C9H8N4S

Frequencies (harmonic, cm-1): 24, 40, 70, 113, 154, 183, 242, 334, 358, 371, 379, 438, 477, 486, 585, 634, 677, 722, 752, 754, 770, 808, 848, 860, 894, 948, 950, 996, 1006, 1008, 1009, 1055, 1072, 1099, 1114, 1171, 1172, 1184, 1201, 1223, 1246, 1287, 1315, 1402, 1405, 1448, 1455, 1483, 1583, 1600, 1620, 1634, 3073, 3145, 3168, 3191, 3194, 3202, 3214, 3217
Zero-point energy: 425 kJ/mol
Entropy at 298.15 K (vibrations below 60 cm^-1 counted as 60): 450.5 J/(mol K)
Rotational constants (GHz): 1.140, 0.416, 0.353